## Molecules in contact (computed, gas phase, best geometry found, against the relaxed molecules far apart, ±0.1 kcal/mol)

pair: binding energy (kcal/mol) | closest contact
- tetramethylammonium, C[N+](C)(C)C with hydrogen, [H][H]: 1.0 | H···H 2.64 Å
- dimethyl sulfone, CS(C)(=O)=O with nitrogen, N#N: 1.6 | H···N 2.87 Å
- C/C=C/C[SiH3] with acetaldehyde, CC=O: 3.4 | H···O 2.56 Å
- CC(=O)/N=C/S with acetylene, C#C: 3.8 | O···H 2.22 Å
- CO[C@@H](C)CO with methanethiol, CS: 3.9 | O···H 2.41 Å
- C/N=N/CCN with water, O: 8.1 | N···H 1.92 Å

19
C[N+](C)(C)C and [H][H], binding energy 1.0 kcal/mol
C -1.2314 -0.6126 -0.2074
N -0.0942 0.1542 0.3789
C 0.3269 1.2252 -0.5703
C -0.5218 0.7729 1.6666
C 1.0513 -0.7687 0.6250
H -1.5297 -1.3838 0.4960
H -0.9035 -1.0604 -1.1405
H -2.0557 0.0709 -0.3865
H -0.5176 1.8843 -0.7466
H 0.6438 0.7612 -1.4990
H 1.1485 1.7790 -0.1266
H -0.8255 -0.0158 2.3480
H 0.3149 1.3264 2.0813
H -1.3542 1.4417 1.4715
H 1.8712 -0.1997 1.0523
H 0.7317 -1.5432 1.3154
H 1.3512 -1.2083 -0.3212
H 0.5360 -1.0983 -3.3743
H 1.0582 -1.5249 -3.0626

13
CS(C)(=O)=O and N#N, binding energy 1.6 kcal/mol
C 0.2005 1.2148 -0.9178
S -0.9439 0.4034 0.1549
C -0.7450 -1.3040 -0.2501
O -0.4956 0.5925 1.5035
O -2.2676 0.7993 -0.2246
H 1.2048 0.8593 -0.7047
H 0.1172 2.2745 -0.6888
H -0.0815 1.0295 -1.9503
H -1.0128 -1.4601 -1.2912
H -1.4314 -1.8415 0.3999
H 0.2798 -1.6030 -0.0489
N 2.7108 -0.4132 2.5391
N 2.4647 -0.5516 1.4789

22
C/C=C/C[SiH3] and CC=O, binding energy 3.4 kcal/mol
C -0.0454 0.5705 2.4435
C 0.9267 0.3991 1.3210
C 1.1466 -0.7495 0.6779
C 2.1109 -0.9293 -0.4554
Si 1.2218 -1.1544 -2.0900
H -0.7887 1.3295 2.1972
H 0.4654 0.9001 3.3490
H -0.5576 -0.3657 2.6638
H 1.4889 1.2796 1.0244
H 0.5786 -1.6274 0.9747
H 2.7735 -0.0650 -0.5317
H 2.7427 -1.8048 -0.2852
H 0.5093 0.0891 -2.4510
H 0.2196 -2.2354 -1.9686
H 2.1633 -1.4978 -3.1751
C -2.4162 0.2734 -0.3678
C -1.7695 1.5773 -0.7169
O -1.6004 2.4848 0.0622
H -1.7410 -0.5449 -0.6205
H -3.3158 0.1485 -0.9724
H -2.6680 0.2402 0.6880
H -1.4447 1.6823 -1.7670